One bond to hydrogen stretched or pressed: calculated positions (Å) and forces (eV/Å, ±0.009); atoms in the order of the SMILES, hydrogens last

| molecule | bond | relaxed length (Å) | length (Å) | force on H, away from its neighbour (eV/Å) | energy above the relaxed shape (eV) |
| --- | --- | --- | --- | --- | --- |
| CC(=O)N/C=C\[C@@H]1C[C@@H]1c1ccncc1 | C12–H27 | 1.082 | 1.405 | -4.683 | 1.025 |
| CC(=O)C[C@@](C)(O)C#N | C1–H11 | 1.085 | 1.303 | -4.112 | 0.547 |

CC(=O)N/C=C\[C@@H]1C[C@@H]1c1ccncc1:

C1: at (-1.665, -2.815, 0.019); force (0.023, 0.004, -0.016)
C2: at (-1.335, -2.014, 1.251); force (-0.022, 0.004, 0.037)
O3: at (-2.046, -1.983, 2.234); force (0.016, -0.005, -0.014)
N4: at (-0.167, -1.289, 1.166); force (-0.002, -0.009, -0.031)
C5: at (0.178, -0.339, 2.115); force (0.000, 0.030, 0.039)
C6: at (1.209, 0.507, 2.006); force (-0.001, -0.025, -0.007)
C7: at (2.194, 0.534, 0.896); force (-0.014, -0.003, 0.026)
C8: at (2.518, 1.828, 0.219); force (0.027, -0.013, -0.006)
C9: at (1.810, 0.761, -0.571); force (0.014, 0.021, 0.023)
C10: at (0.408, 0.897, -1.023); force (-0.052, -0.076, -0.102)
C11: at (-0.537, 1.714, -0.406); force (-0.187, 0.282, 0.285)
C12: at (-1.845, 1.710, -0.871); force (-2.978, 2.064, 1.437)
N13: at (-2.275, 0.975, -1.902); force (-0.093, 0.389, 0.433)
C14: at (-1.360, 0.214, -2.508); force (0.102, -0.017, -0.002)
C15: at (-0.031, 0.140, -2.111); force (-0.025, 0.015, 0.002)
H16: at (-2.218, -2.178, -0.670); force (-0.006, 0.007, -0.001)
H17: at (-2.293, -3.653, 0.302); force (-0.013, -0.012, 0.006)
H18: at (-0.771, -3.174, -0.488); force (-0.001, 0.002, 0.001)
H19: at (0.332, -1.297, 0.294); force (0.003, -0.003, 0.001)
H20: at (-0.487, -0.327, 2.966); force (0.012, -0.003, -0.017)
H21: at (1.364, 1.200, 2.822); force (-0.006, 0.007, -0.003)
H22: at (3.030, -0.147, 1.010); force (-0.002, 0.005, -0.010)
H23: at (3.544, 2.043, -0.039); force (-0.016, 0.001, -0.008)
H24: at (1.929, 2.686, 0.509); force (-0.004, 0.010, 0.004)
H25: at (2.432, 0.220, -1.272); force (-0.015, 0.005, -0.001)
H26: at (-0.279, 2.332, 0.441); force (0.005, -0.022, -0.027)
H27: at (-2.814, 2.512, -0.244); force (3.255, -2.661, -2.063)
H28: at (-1.708, -0.368, -3.353); force (-0.016, 0.010, 0.017)
H29: at (0.657, -0.501, -2.647); force (-0.003, -0.006, -0.003)

CC(=O)C[C@@](C)(O)C#N:

C1: at (0.200, -2.555, 0.983); force (1.292, -3.032, -1.347)
C2: at (0.423, -1.430, 0.015); force (0.123, -0.273, -0.180)
O3: at (0.800, -1.625, -1.123); force (-0.022, 0.082, 0.029)
C4: at (0.164, -0.030, 0.534); force (0.009, 0.009, 0.070)
C5: at (-0.045, 1.012, -0.568); force (-0.025, 0.020, -0.031)
C6: at (-0.230, 2.399, 0.026); force (-0.015, -0.035, 0.004)
O7: at (1.064, 1.080, -1.430); force (-0.010, 0.001, 0.009)
C8: at (-1.275, 0.648, -1.324); force (-0.003, -0.003, -0.003)
N9: at (-2.250, 0.359, -1.875); force (0.014, 0.005, 0.010)
H10: at (0.665, -2.331, 1.942); force (0.086, -0.136, -0.025)
H11: at (0.670, -3.667, 0.494); force (-1.484, 3.513, 1.538)
H12: at (-0.872, -2.657, 1.159); force (0.024, -0.158, -0.062)
H13: at (1.038, 0.270, 1.119); force (-0.008, -0.008, -0.005)
H14: at (-0.690, -0.044, 1.214); force (-0.002, 0.008, -0.003)
H15: at (-1.090, 2.425, 0.693); force (0.012, 0.002, -0.006)
H16: at (-0.378, 3.119, -0.774); force (0.003, 0.004, -0.003)
H17: at (0.670, 2.663, 0.578); force (0.004, 0.006, 0.009)
H18: at (1.215, 0.178, -1.745); force (0.004, -0.010, -0.003)